One bond to hydrogen stretched or pressed, calculated positions (Å) and forces (eV/Å, ±0.009). Atoms in the order of the SMILES, hydrogens last

molecule	bond	relaxed length (Å)	length (Å)	force on H, away from its neighbour (eV/Å)	energy above the relaxed shape (eV)
Cc1ccc(CC=C=CN)cc1	C12–H25	1.08	1.41	-4.69	1.03
CC(=O)O/C=C\N(C)Cc1ccc(C#N)cc1	C11–H28	1.08	1.29	-4.13	0.55
CSC1=CCC[C@H]1C1CCC1	C5–H17	1.10	1.21	-2.51	0.15
C=C[C@H](O)/C=C\CCl	C2–H11	1.09	1.30	-4.12	0.55

## Cc1ccc(CC=C=CN)cc1

{"atoms": ["C", "C", "C", "C", "C", "C", "C", "C", "C", "N", "C", "C", "H", "H", "H", "H", "H", "H", "H", "H", "H", "H", "H", "H", "H"],
 "positions": [[-3.86, -1.38, 1.06], [-2.43, -0.93, 1.01], [-1.89, -0.14, 2.02], [-0.55, 0.25, 1.98], [0.28, -0.13, 0.93], [1.71, 0.32, 0.86], [1.88, 1.47, -0.11], [2.57, 1.41, -1.21], [3.28, 1.27, -2.31], [2.81, 0.74, -3.52], [-0.27, -0.92, -0.09], [-1.6, -1.31, -0.05], [-3.95, -2.31, 1.63], [-4.49, -0.64, 1.55], [-4.25, -1.56, 0.06], [-2.51, 0.17, 2.85], [-0.15, 0.86, 2.78], [2.35, -0.5, 0.54], [2.04, 0.63, 1.85], [1.35, 2.39, 0.15], [4.33, 1.53, -2.31], [3.18, 1.22, -4.33], [1.8, 0.71, -3.57], [0.36, -1.21, -0.92], [-2.12, -2.1, -1.09]],
 "forces": [[-0.03, 0.04, 0.02], [-0.28, -0.27, -0.28], [0.1, 0.01, -0.02], [0.02, 0.02, 0.01], [-0.08, 0.01, 0.07], [0.0, 0.0, -0.02], [-0.01, 0.0, 0.0], [0.0, -0.01, 0.0], [0.0, 0.0, -0.03], [-0.03, -0.01, 0.03], [-0.09, -0.22, -0.33], [-1.42, -2.2, -2.92], [0.01, -0.01, 0.0], [0.0, 0.0, 0.01], [0.03, 0.0, 0.0], [-0.01, -0.02, -0.03], [-0.01, -0.01, 0.0], [0.0, 0.0, 0.0], [-0.01, -0.01, 0.0], [0.0, 0.0, 0.0], [0.01, 0.0, 0.01], [0.01, 0.01, -0.02], [0.01, 0.0, 0.0], [0.01, 0.01, 0.02], [1.73, 2.64, 3.47]]}

## CC(=O)O/C=C\N(C)Cc1ccc(C#N)cc1

{"atoms": ["C", "C", "O", "O", "C", "C", "N", "C", "C", "C", "C", "C", "C", "C", "N", "C", "C", "H", "H", "H", "H", "H", "H", "H", "H", "H", "H", "H", "H", "H", "H"],
 "positions": [[-0.96, -1.97, -2.17], [-1.81, -0.83, -1.73], [-2.28, 0.03, -2.43], [-1.98, -0.86, -0.38], [-2.7, 0.21, 0.16], [-2.29, 0.87, 1.25], [-1.18, 0.68, 2.06], [-0.67, 1.84, 2.75], [-0.24, -0.38, 1.82], [0.78, -0.16, 0.71], [1.87, -1.02, 0.62], [2.79, -0.89, -0.41], [2.62, 0.12, -1.36], [3.57, 0.26, -2.43], [4.34, 0.37, -3.29], [1.54, 0.99, -1.27], [0.62, 0.85, -0.24], [0.06, -1.8, -1.81], [-0.96, -2.03, -3.25], [-1.31, -2.9, -1.74], [-3.61, 0.46, -0.34], [-2.94, 1.66, 1.59], [-1.5, 2.47, 3.07], [0.01, 2.44, 2.13], [-0.12, 1.52, 3.64], [0.31, -0.55, 2.75], [-0.79, -1.3, 1.6], [2.03, -1.95, 1.5], [3.64, -1.56, -0.48], [1.41, 1.77, -2.01], [-0.23, 1.51, -0.19]],
 "forces": [[-0.01, 0.0, 0.01], [0.02, -0.03, 0.02], [-0.02, 0.03, -0.02], [0.0, -0.01, 0.0], [0.0, 0.01, 0.0], [0.01, -0.02, -0.02], [0.01, -0.02, -0.01], [0.02, 0.0, -0.01], [-0.04, 0.02, 0.03], [-0.02, -0.18, 0.21], [0.49, -2.65, 2.47], [0.07, -0.19, 0.13], [-0.03, 0.01, 0.03], [-0.03, -0.02, 0.04], [0.03, 0.01, -0.04], [-0.03, 0.02, 0.01], [0.05, 0.01, -0.05], [0.01, 0.0, 0.01], [0.0, 0.0, -0.01], [0.0, 0.0, 0.0], [-0.01, 0.0, 0.0], [-0.01, 0.02, 0.0], [-0.02, 0.02, 0.01], [0.0, 0.0, 0.0], [0.01, 0.0, 0.01], [0.01, -0.01, -0.01], [0.01, 0.0, -0.01], [-0.53, 2.99, -2.8], [-0.01, 0.01, 0.0], [0.0, 0.0, -0.01], [0.02, -0.02, 0.01]]}

## CSC1=CCC[C@H]1C1CCC1

{"atoms": ["C", "S", "C", "C", "C", "C", "C", "C", "C", "C", "C", "H", "H", "H", "H", "H", "H", "H", "H", "H", "H", "H", "H", "H", "H", "H", "H"],
 "positions": [[2.87, -0.73, -1.24], [1.88, -1.93, -0.33], [0.26, -1.4, -0.74], [-0.74, -2.24, -1.05], [-2.05, -1.52, -1.17], [-1.61, -0.05, -1.3], [-0.24, 0.02, -0.6], [-0.37, 0.44, 0.86], [0.9, 0.73, 1.7], [0.12, 1.88, 2.37], [-0.84, 1.88, 1.17], [2.72, 0.28, -0.86], [3.91, -1.01, -1.08], [2.65, -0.77, -2.3], [-0.62, -3.32, -1.14], [-2.64, -1.86, -2.03], [-2.73, -1.7, -0.19], [-2.33, 0.65, -0.88], [-1.49, 0.19, -2.36], [0.42, 0.74, -1.1], [-1.0, -0.28, 1.39], [1.69, 1.12, 1.07], [1.3, -0.07, 2.32], [-0.38, 1.54, 3.28], [0.66, 2.8, 2.59], [-0.5, 2.56, 0.39], [-1.9, 2.05, 1.35]],
 "forces": [[-0.03, 0.01, 0.0], [0.0, 0.02, -0.02], [0.01, 0.03, 0.0], [-0.12, -0.02, 0.06], [-1.16, -0.32, 1.83], [-0.03, -0.01, 0.1], [-0.01, -0.02, 0.02], [0.01, 0.0, -0.01], [-0.03, 0.0, 0.01], [0.02, 0.01, 0.0], [0.02, -0.01, -0.01], [0.0, -0.01, 0.0], [0.02, 0.0, 0.0], [0.0, 0.0, 0.0], [-0.01, 0.01, 0.0], [-0.07, -0.02, 0.09], [1.4, 0.35, -2.06], [0.0, 0.01, -0.01], [0.0, -0.02, -0.02], [0.0, 0.0, -0.01], [-0.01, -0.01, 0.0], [0.02, 0.01, -0.01], [0.0, 0.0, 0.0], [0.0, 0.0, 0.0], [-0.01, -0.01, 0.01], [-0.01, 0.0, 0.0], [-0.01, 0.0, 0.0]]}

## C=C[C@H](O)/C=C\CCl

{"atoms": ["C", "C", "C", "O", "C", "C", "C", "Cl", "H", "H", "H", "H", "H", "H", "H", "H", "H"],
 "positions": [[0.14, 2.77, -1.01], [0.07, 1.76, -0.15], [0.5, 0.36, -0.45], [1.07, 0.32, -1.75], [-0.7, -0.56, -0.39], [-0.89, -1.58, 0.45], [0.04, -2.04, 1.51], [-0.63, -1.66, 3.14], [0.53, 2.62, -2.01], [-0.19, 3.76, -0.74], [-0.4, 1.95, 1.05], [1.24, 0.06, 0.3], [1.23, -0.6, -1.97], [-1.46, -0.33, -1.12], [-1.82, -2.13, 0.38], [1.01, -1.56, 1.47], [0.17, -3.11, 1.49]],
 "forces": [[-0.11, 0.08, 0.25], [-1.32, 0.57, 3.34], [-0.07, -0.06, 0.21], [-0.01, 0.06, 0.0], [0.0, -0.01, 0.01], [0.0, 0.0, -0.01], [-0.01, 0.02, 0.01], [0.0, 0.0, 0.0], [0.01, -0.04, 0.01], [0.01, 0.0, -0.02], [1.49, -0.61, -3.79], [0.0, 0.0, 0.0], [-0.01, -0.01, 0.01], [-0.01, 0.0, 0.0], [0.0, 0.0, 0.0], [0.01, 0.0, 0.0], [0.0, -0.01, 0.0]]}